Computed enthalpies of isomers (gas phase, 298.15 K)

C7H11BrO2S (±0.5 kcal/mol):

isomer,ΔH relative to the lowest isomer listed (kcal/mol)
COC(=O)[C@H]1CCCS[C@H]1Br,0.0
CS(=O)(=O)[C@H]1C=CCC[C@@H]1Br,20.8

C10H11NOS (±0.2 kcal/mol):

isomer,ΔH relative to the lowest isomer listed (kcal/mol)
C=CC/C=N/C(=O)Cc1cccs1,0.0
C=CC/C=N\C(=O)Cc1cccs1,0.0

C17H28N2O4S (±0.3 kcal/mol):

isomer,ΔH relative to the lowest isomer listed (kcal/mol)
CN[C@H](NO[C@@H](O)[C@]12CCCCC[C@H]1CSCC2)Oc1ccco1,0.0
CN[C@H](NO[C@H](O)[C@@]12CCCCC[C@H]1CSCC2)Oc1ccco1,0.0
CN[C@H](NO[C@H](O)[C@]12CCCCC[C@H]1CSCC2)Oc1ccco1,0.5
CN[C@H](NO[C@H](O)[C@]12CCCCC[C@@H]1CSCC2)Oc1ccco1,3.3

C6H6BBrO2 (±0.5 kcal/mol):

isomer,ΔH relative to the lowest isomer listed (kcal/mol)
OB(O)c1ccc(Br)cc1,0.0
OB(O)c1cccc(Br)c1,0.1

C4H7NO3 (±0.4 kcal/mol):

isomer,ΔH relative to the lowest isomer listed (kcal/mol)
CC(=O)OCC(N)=O,0.0
CC(=O)OCC(=N)O,11.7
N=C(CCO)C(=O)O,18.2
CC(=O)OC(=N)CO,19.5
COC(=O)C(=N)CO,28.7
NC(=O)[C@H]1O[C@@H]1CO,35.8

C9H14F3NOS2 (±0.3 kcal/mol):

isomer,ΔH relative to the lowest isomer listed (kcal/mol)
N[C@]12SCC[C@@H]1CCSC[C@@H]2OC(F)(F)F,0.0
N[C@]12SCC[C@@H]1CCSC[C@H]2OC(F)(F)F,2.1
N[C@]12SCC[C@H]1CCSC[C@@H]2OC(F)(F)F,3.5
N[C@]12SCC[C@H]1CCSC[C@H]2OC(F)(F)F,5.1

C10H12S (±0.2 kcal/mol):

isomer,ΔH relative to the lowest isomer listed (kcal/mol)
Cc1ccc(/C=C/CS)cc1,0.0
Cc1ccc(/C=C\CS)cc1,2.3

C6H14O2 (±0.4 kcal/mol):

isomer,ΔH relative to the lowest isomer listed (kcal/mol)
CC[C@H](CO)CCO,0.0
CCCC(CO)CO,0.2
CCC[C@H](CO)OC,7.9
C[C@H](OO)C(C)(C)C,49.7
CC(C)(C)CCOO,52.9
COOCCC(C)C,61.1